**Computed proton affinities (isolated molecules, 298.15 K, ±0.5 kcal/mol)**

CP(C)CCC(N)Br:

ion formed: atom; proton affinity (kcal/mol)
C[PH+](C)CCC(N)Br: P; 230.5
CP(C)CCC([NH3+])Br: N; 217.6

CS(=O)(=O)N1CCC(S)CC1:

CS(=O)(=[OH+])N1CCC(S)CC1: O; 201.3
CS(=O)(=O)N1CCC([SH2+])CC1: S; 186.4

O=CCN=CCCl:

O=CC[NH+]=CCCl: N; 217.2

CCC(N)C(=O)OCC(=O)OC:

CCC([NH3+])C(=O)OCC(=O)OC: N; 225.0
CCC(N)C(=[OH+])OCC(=O)OC: O; 207.3

C=C=CCCCO:

C=C=CCCC[OH2+]: O; 196.1

CC(=O)OC1CCC1=O:

CC(=[OH+])OC1CCC1=O: O; 203.3
CC(=O)[OH+]C1CCC1=O: O; 178.9